Computed tautomers (isolated molecules, 298.15 K, ±1.4 to 3 kJ/mol)

tautomer A: tautomer B | ΔH (A to B) (kJ/mol) | ΔG (A to B) (kJ/mol) | B at equilibrium (%)
- C=CCC=C(C)O: C=CCCC(C)=O | -41.0 | -43.9 | >99
- C=CCC=C(C)O: C=CCCC(=C)O | 9.1 | 7.7 | 4
- COC(=O)c1cocc1NC(C)=O: COC(=O)c1cocc1N=C(C)O | 65.6 | 67.2 | <1
- COC(=O)c1cocc1NC(C)=O: C=C(O)Nc1cocc1C(=O)OC | 111.7 | 113.2 | <1
- C#CC1(Cl)CC2(C(=O)Oc3nnn[nH]3)OCC2O1: C#CC1(Cl)CC2(C(=O)Oc3nn[nH]n3)OCC2O1 | -4.3 | -5.4 | 90
- O=C(CF)c1cccc(Cl)c1: OC(=CF)c1cccc(Cl)c1 | 32.3 | 33.4 | <1